Computed conformers (gas phase, atoms numbered as in the SMILES, hydrogens last, ±0.1 kcal/mol)

COC(=O)[C@H]1CCS[C@@H](CN)C1

| conformer | shape | ΔE (kcal/mol) |
| --- | --- | --- |
| 1 | C1-O2-C3-O4 -1°; O2-C3-C5-C6 163°; S8-C9-C10-N11 -61°; C9-C10-N11-H24 61°; C3 on C5 equatorial; C10 on C9 equatorial | 0.00 |
| 2 | C1-O2-C3-O4 1°; O2-C3-C5-C6 72°; S8-C9-C10-N11 -62°; C9-C10-N11-H24 -58°; C3 on C5 equatorial; C10 on C9 equatorial | 0.03 |
| 3 | C1-O2-C3-O4 1°; O2-C3-C5-C6 74°; S8-C9-C10-N11 65°; C9-C10-N11-H24 -56°; C3 on C5 equatorial; C10 on C9 equatorial | 0.34 |
| 4 | C1-O2-C3-O4 -2°; O2-C3-C5-C6 158°; S8-C9-C10-N11 -172°; C9-C10-N11-H24 74°; C3 on C5 equatorial; C10 on C9 equatorial | 0.45 |
| 5 | C1-O2-C3-O4 1°; O2-C3-C5-C6 73°; S8-C9-C10-N11 -174°; C9-C10-N11-H24 -63°; C3 on C5 equatorial; C10 on C9 equatorial | 0.59 |

OCCCC[C@H](Cl)CCO

| conformer | shape | ΔE (kcal/mol) |
| --- | --- | --- |
| 1 | H11-O1-C2-C3 179°; O1-C2-C3-C4 -63°; C2-C3-C4-C5 179°; C3-C4-C5-C6 -177°; C4-C5-C6-Cl7 -63° | 0.00 |
| 2 | H11-O1-C2-C3 -61°; O1-C2-C3-C4 -59°; C2-C3-C4-C5 -174°; C3-C4-C5-C6 -55°; C4-C5-C6-Cl7 -56° | 0.00 |
| 3 | H11-O1-C2-C3 61°; O1-C2-C3-C4 177°; C2-C3-C4-C5 173°; C3-C4-C5-C6 57°; C4-C5-C6-Cl7 -176° | 0.58 |
| 4 | H11-O1-C2-C3 -179°; O1-C2-C3-C4 -75°; C2-C3-C4-C5 62°; C3-C4-C5-C6 55°; C4-C5-C6-Cl7 -177° | 0.87 |
| 5 | H11-O1-C2-C3 63°; O1-C2-C3-C4 175°; C2-C3-C4-C5 68°; C3-C4-C5-C6 179°; C4-C5-C6-Cl7 66° | 1.15 |